Bonds broken and formed (computed, isolated molecules, 298.15 K, bond dissociation enthalpies in kcal/mol, machine-learned potential, ±0.6 kcal/mol)

CC(=O)CCSSCN(C)C + O → CC(=O)O + CCSSCN(C)C
Broken: C-C in CC(=O)CCSSCN(C)C 83.1, O-H in O 118.6
Formed: C-O in CC(=O)O 109.3, C-H in CCSSCN(C)C 101.0
ΔH = 201.7 - 210.3 = -8.6 kcal/mol

CC(=O)CCSSCc1ccc(Cl)cc1 + Cl → CC(=O)CCSSCc1ccc(Cl)cc1Cl + [H][H]
Broken: C-H in CC(=O)CCSSCc1ccc(Cl)cc1 114.3, Cl-H in Cl 103.0
Formed: C-Cl in CC(=O)CCSSCc1ccc(Cl)cc1Cl 96.8, H-H in [H][H] 104.1
ΔH = 217.3 - 200.9 = 16.4 kcal/mol